Reaction enthalpies from bond strengths (computed, gas phase, 298.15 K, bond dissociation enthalpies in kJ/mol, ±2 kJ/mol)

CCN1CCC(F)CC1 + chloromethane, CCl -> CN1CCC(F)CC1 + chloroethane, CCCl
Broken: N-C in CCN1CCC(F)CC1 336.1, C-Cl in chloromethane, CCl 349.7
Formed: N-C in CN1CCC(F)CC1 337.3, C-Cl in chloroethane, CCCl 354.2
ΔH = 685.8 - 691.5 = -5.7 kJ/mol

CCn1nnnc1F + hydrogen chloride, Cl -> CC(Cl)n1nnnc1F + hydrogen, [H][H]
Broken: C-H in CCn1nnnc1F 396.4, Cl-H in hydrogen chloride, Cl 431.1
Formed: C-Cl in CC(Cl)n1nnnc1F 318.1, H-H in hydrogen, [H][H] 435.4
ΔH = 827.5 - 753.5 = 74.0 kJ/mol

CSCC(=O)CC(C)C + bromine, BrBr -> CC(C)CC(=O)Br + CSCBr
Broken: C-C in CSCC(=O)CC(C)C 321.7, Br-Br in bromine, BrBr 192.5
Formed: C-Br in CC(C)CC(=O)Br 292.1, C-Br in CSCBr 262.0
ΔH = 514.2 - 554.1 = -39.9 kJ/mol

CC(C)CN=CS + hydrogen, [H][H] -> N=CS + isobutane, CC(C)C
Broken: N-C in CC(C)CN=CS 323.1, H-H in hydrogen, [H][H] 435.4
Formed: N-H in N=CS 382.0, C-H in isobutane, CC(C)C 425.8
ΔH = 758.5 - 807.8 = -49.3 kJ/mol

O=Cc1coc(CO)n1 + hydrogen sulfide, S -> OCc1nc(S)co1 + formaldehyde, C=O
Broken: C-C in O=Cc1coc(CO)n1 436.7, S-H in hydrogen sulfide, S 380.5
Formed: C-S in OCc1nc(S)co1 391.4, C-H in formaldehyde, C=O 368.5
ΔH = 817.2 - 759.9 = 57.3 kJ/mol